Isomers of C19H33O3P, calculated (gas phase, 298.15 K, ±0.3 kcal/mol)

isomer	ΔH relative to the lowest isomer listed (kcal/mol)
C[C@H]1OC[C@@H](/C=C/[C@]2(O)C[C@@H]3CCCCC[C@]3(O)C2)[C@@H]1P(C)C	0.0
C[C@H]1OC[C@@H](/C=C/[C@]2(O)C[C@H]3CCCCC[C@@]3(O)C2)[C@@H]1P(C)C	3.8
C[C@H]1OC[C@H](/C=C/[C@]2(O)C[C@H]3CCCCC[C@]3(O)C2)[C@@H]1P(C)C	4.0
C[C@H]1OC[C@H](/C=C\[C@@]2(O)C[C@H]3CCCCC[C@]3(O)C2)[C@@H]1P(C)C	5.9